# Calculated reaction thermochemistry (gas phase, 298.15 K, ±0.6 kcal/mol)

| reaction | type | ΔH (kcal/mol) |
| --- | --- | --- |
| CS(=O)NC(=O)O + methanol, CO ⇌ COC(=O)NS(C)=O + water, O | esterification with methanol | -4.5 |
| CS(=O)NC(=O)O + water, O ⇌ CS(N)=O + O=C(O)O | hydrolysis of the C(=O)-N bond | -0.4 |
| CS(=O)NC(=O)O + methylamine, CN ⇌ CNC(=O)NS(C)=O + water, O | condensation of the acid with methylamine | -6.6 |
| CS(=O)NC(=O)O + chlorine, ClCl ⇌ O=C(O)NS(=O)CCl + hydrogen chloride, Cl | chlorination of a saturated carbon | -23.5 |